Enthalpies of isomers, calculated (isolated molecules, 298.15 K)

C13H15N4OPS2 (±1.3 kJ/mol):

isomer: relative enthalpy (kJ/mol)
CP(C)[C@@]1(Sc2cncnn2)C[C@@H](O)c2cnccc2S1: 2.3
CP(C)[C@@]1(Sc2cncnn2)C[C@H](O)c2cnccc2S1: 0.0

C9H7F3O3 (±1 kJ/mol):

O=C[C@@H](/C=C\OC(F)(F)F)c1ccco1: 0.0
O=C[C@@H](/C=C/OC(F)(F)F)c1ccco1: 3.0

C5H9NO4 (±1.9 kJ/mol):

NC(=O)COC(=O)CCO: 0.0
CC(=O)NCOC(=O)CO: 5.8

C9H14OSSi (±2 kJ/mol):

CSCO[SiH2]Cc1ccccc1: 0.0
c1csc(CO[SiH2]C2CCC2)c1: 110.1